**Computed tautomers (isolated molecules, 298.15 K, machine-learned potential, ±0.5 kcal/mol)**

| tautomer A | tautomer B | ΔH (A to B) (kcal/mol) | ΔG (A to B) (kcal/mol) | B at equilibrium (%) |
| --- | --- | --- | --- | --- |
| OCN1CC(Br)C=C1O | O=C1CC(Br)CN1CO | -23.0 | -23.1 | >99 |
| OC1=CC(Br)CN1Cc1ccccc1 | O=C1CC(Br)CN1Cc1ccccc1 | -24.0 | -23.8 | >99 |